## Calculated isomers (isolated molecules, 298.15 K)

### C11H13NO (±0.02 eV)

isomer	relative enthalpy (eV)
c1cnc(C2CCC2)c([C@H]2CO2)c1	1.684
CC(C)COc1cccc(C#N)c1	0.000
C#Cc1cccc(OCN(C)C)c1	2.039
c1cnc([C@H]2CO2)c(C2CCC2)c1	1.759

### C9H11F3O3 (±0.011 eV)

isomer	relative enthalpy (eV)
C=C[C@H](OC/C=C\CC(=O)O)C(F)(F)F	0.077
C=C[C@H](OC/C=C/CC(=O)O)C(F)(F)F	0.000

### C12H16N2O2 (±0.011 eV)

isomer	relative enthalpy (eV)
Nc1ccc(CO)c2c1[C@H](/C=N/O)CCC2	0.000
Nc1ccc(CO)c2c1[C@H](/C=N\O)CCC2	0.089

### C11H23NO2S (±0.03 eV)

isomer	relative enthalpy (eV)
CN(C)[C@H]1CCCCCC[C@@H]1S(C)(=O)=O	0.526
CCO[C@]1(C)CCSC[C@H]1[C@H](N)CCO	0.000
CC[C@H]1C[C@H](N(C)C)CC[C@@H]1S(C)(=O)=O	0.049

### C6H8O4 (±0.009 eV)

isomer	relative enthalpy (eV)
COC(=O)/C=C/[C@H](O)C=O	0.010
COC(=O)/C=C\[C@H](O)C=O	0.000

### C10H18N4O4S (±0.04 eV)

isomer	relative enthalpy (eV)
NS(=O)(=O)[C@@H]1C[C@H](NC(=O)N[C@H]2C[C@]3(O)C[C@@H]3N2)C1	0.720
CCOCN(C)c1[nH]c(C(=O)NC)cc1S(N)(=O)=O	0.000